**Reaction thermochemistry, computed (gas phase, 298.15 K, machine-learned potential, ±3 kJ/mol)**

{"reaction": "Nc1cc(N)on1 + chlorine, ClCl ⇌ Nc1noc(N)c1Cl + hydrogen chloride, Cl", "type": "chlorination of the aromatic ring", "heat_of_reaction_kj_per_mol": -111, "delta_g_kj_per_mol": -109}
{"reaction": "Nc1cc(N)on1 + nitric acid, O[N+](=O)[O-] ⇌ Nc1noc(N)c1[N+](=O)[O-] + water, O", "type": "nitration of the aromatic ring with nitric acid", "heat_of_reaction_kj_per_mol": -147, "delta_g_kj_per_mol": -141}